**Reaction enthalpies from bond strengths, computed (gas phase, 298.15 K, bond dissociation enthalpies in kcal/mol, from a machine-learned potential, ±0.4 kcal/mol)**

C=C=CCCOC + water (O) → C=C=CO + CCOC; broken C-C in C=C=CCCOC 80.3, O-H in water (O) 118.6; formed C-O in C=C=CO 83.8, C-H in CCOC 102.5; ΔH 198.9 - 186.3 = 12.6 kcal/mol

C=C=CCN(C)C + hydrogen ([H][H]) → allene (C=C=C) + trimethylamine (CN(C)C); broken C-C in C=C=CCN(C)C 71.6, H-H in hydrogen ([H][H]) 104.1; formed C-H in allene (C=C=C) 90.6, C-H in trimethylamine (CN(C)C) 92.4; ΔH 175.7 - 183.0 = -7.3 kcal/mol